## Reaction enthalpies from bond strengths, calculated (isolated molecules, 298.15 K, bond dissociation enthalpies in kJ/mol, ±2 kJ/mol)

O=CCCC(=O)C1CC1 + OO (hydrogen peroxide) → O=C(CO)C1CC1 + O=CCO; broken C-C in O=CCCC(=O)C1CC1 329, O-O in OO (hydrogen peroxide) 210; formed C-O in O=C(CO)C1CC1 379, C-O in O=CCO 369; ΔH 539 - 748 = -209 kJ/mol